Computed reaction energies (isolated molecules, 298.15 K, from a machine-learned potential, ±3 kJ/mol):

reaction,type,ΔH (kJ/mol),ΔG (kJ/mol)
ClN1CCCO1 + ClCl (chlorine) ⇌ ClC1CCN(Cl)O1 + Cl (hydrogen chloride),chlorination of a saturated carbon,-126.3,-124.1
CC(C)C1CCC(C(C)C)CC1 + ClCl (chlorine) ⇌ CC(C)C1CCC(Cl)(C(C)C)CC1 + Cl (hydrogen chloride),chlorination of a saturated carbon,-142.6,-139.4